**Vibrations, calculated (isolated molecules, harmonic)**

**NC(=O)[C@H](C=O)/C=C\C1CC1, C8H11NO2**

Harmonic vibrations (cm^-1): 30, 50, 72, 84, 124, 186, 210, 265, 305, 322, 340, 455, 475, 559, 599, 626, 700, 738, 744, 779, 813, 834, 875, 919, 961, 971, 1002, 1030, 1054, 1080, 1101, 1119, 1132, 1186, 1206, 1223, 1233, 1277, 1282, 1355, 1372, 1404, 1461, 1475, 1513, 1612, 1700, 1755, 1782, 2988, 3035, 3140, 3146, 3151, 3175, 3193, 3234, 3248, 3594, 3732
Zero-point energy: 113.0 kcal/mol
Entropy at 298.15 K (vibrations below 60 cm^-1 counted as 60): 447.3 J/(mol K)
Rotational constants (GHz): 1.719, 0.681, 0.556

**NC(=O)[C@H](C=O)/C=C\C1CCC1, C9H13NO2**

Harmonic vibrations (cm^-1): 27, 44, 59, 76, 108, 150, 178, 208, 264, 296, 312, 359, 451, 472, 554, 567, 614, 650, 704, 739, 743, 789, 799, 827, 913, 940, 953, 960, 984, 1013, 1030, 1041, 1097, 1108, 1117, 1177, 1206, 1224, 1240, 1257, 1259, 1270, 1280, 1284, 1286, 1353, 1371, 1402, 1450, 1482, 1492, 1517, 1612, 1696, 1755, 1782, 2990, 3038, 3052, 3058, 3066, 3072, 3115, 3122, 3133, 3137, 3186, 3599, 3738
Zero-point energy: 131.3 kcal/mol
Entropy at 298.15 K (vibrations below 60 cm^-1 counted as 60): 468.5 J/(mol K)
Rotational constants (GHz): 1.571, 0.531, 0.453

**NC(=O)[C@H](C=O)/C=C/CF, C6H8FNO2**

Harmonic vibrations (cm^-1): 34, 41, 81, 95, 107, 177, 229, 298, 340, 352, 365, 462, 497, 572, 612, 670, 727, 806, 844, 964, 989, 1005, 1026, 1047, 1103, 1135, 1181, 1228, 1244, 1274, 1332, 1356, 1369, 1402, 1418, 1519, 1620, 1726, 1760, 1776, 3014, 3040, 3065, 3120, 3156, 3165, 3596, 3733
Zero-point energy: 86.7 kcal/mol
Entropy at 298.15 K (vibrations below 60 cm^-1 counted as 60): 436.3 J/(mol K)
Rotational constants (GHz): 1.900, 0.733, 0.559

**NC(=O)[C@H](C=O)/C=C/c1ccc(C(F)(F)F)cc1, C12H10F3NO2**

Harmonic vibrations (cm^-1): 7, 22, 34, 37, 50, 77, 80, 121, 170, 173, 234, 241, 260, 345, 368, 381, 406, 413, 434, 462, 467, 517, 557, 585, 591, 604, 638, 647, 671, 718, 747, 766, 805, 830, 852, 870, 878, 975, 991, 994, 1023, 1035, 1057, 1091, 1121, 1130, 1163, 1177, 1206, 1207, 1213, 1240, 1243, 1318, 1331, 1344, 1353, 1360, 1376, 1416, 1447, 1559, 1623, 1634, 1667, 1710, 1760, 1776, 2967, 3057, 3136, 3182, 3183, 3195, 3210, 3216, 3567, 3706
Zero-point energy: 127.3 kcal/mol
Entropy at 298.15 K (vibrations below 60 cm^-1 counted as 60): 560.5 J/(mol K)
Rotational constants (GHz): 1.284, 0.127, 0.121

**NC(=O)[C@H](C=O)/C=C\c1ccc(C(F)(F)F)cc1, C12H10F3NO2**

Harmonic vibrations (cm^-1): 8, 27, 52, 58, 59, 87, 108, 127, 190, 210, 253, 270, 288, 320, 365, 381, 407, 415, 464, 480, 516, 546, 552, 585, 608, 642, 656, 676, 704, 734, 757, 775, 795, 825, 861, 888, 919, 939, 983, 997, 1022, 1037, 1043, 1083, 1093, 1135, 1143, 1177, 1206, 1213, 1216, 1237, 1277, 1332, 1340, 1354, 1360, 1374, 1424, 1430, 1446, 1559, 1618, 1622, 1666, 1685, 1758, 1770, 2964, 3098, 3149, 3170, 3182, 3184, 3208, 3214, 3547, 3700
Zero-point energy: 128.0 kcal/mol
Entropy at 298.15 K (vibrations below 60 cm^-1 counted as 60): 549.3 J/(mol K)
Rotational constants (GHz): 0.955, 0.169, 0.161

**NC(=O)[C@H](C=O)/C=C/c1ccco1, C9H9NO3**

Harmonic vibrations (cm^-1): 32, 42, 58, 78, 108, 119, 207, 260, 297, 316, 364, 379, 454, 482, 540, 604, 645, 674, 705, 749, 751, 774, 815, 857, 882, 899, 904, 938, 957, 983, 1033, 1043, 1097, 1119, 1141, 1188, 1208, 1248, 1301, 1319, 1325, 1341, 1369, 1425, 1429, 1529, 1606, 1624, 1703, 1765, 1773, 2959, 3088, 3174, 3180, 3259, 3270, 3293, 3551, 3700
Zero-point energy: 105.7 kcal/mol
Entropy at 298.15 K (vibrations below 60 cm^-1 counted as 60): 466.9 J/(mol K)
Rotational constants (GHz): 1.681, 0.360, 0.338